## Calculated isomers (gas phase, 298.15 K)

### C12H17N5O4S (±0.014 eV)

| isomer | relative enthalpy (eV) |
| --- | --- |
| C[C@@]1(S(=O)(=O)N(C(N)=O)c2ccnc(/C=N/O)c2)CCCN1 | 0.000 |
| C[C@@]1(S(=O)(=O)N(C(N)=O)c2ccnc(/C=N\O)c2)CCCN1 | 0.023 |

### C7H8O2 (±0.008 eV)

| isomer | relative enthalpy (eV) |
| --- | --- |
| C#C/C=C(\C)OC(C)=O | 0.000 |
| C#C/C=C(/C)OC(C)=O | 0.005 |

### C6H12N2O3S (±0.01 eV)

| isomer | relative enthalpy (eV) |
| --- | --- |
| CC(=O)NC/C=N/CS(C)(=O)=O | 0.000 |
| CC(=O)NC/C=N\CS(C)(=O)=O | 0.066 |

### C8H11ClN2O2 (±0.01 eV)

| isomer | relative enthalpy (eV) |
| --- | --- |
| N#C[C@@H]1CC[C@H](Cl)C[C@]1(O)C(N)=O | 0.000 |
| N#C[C@@H]1CC[C@H](Cl)C[C@@]1(O)C(N)=O | 0.041 |
| N#C[C@@H]1CC[C@@H](Cl)C[C@@]1(O)C(N)=O | 0.046 |
| N#C[C@@H]1CC[C@@H](Cl)C[C@]1(O)C(N)=O | 0.129 |

### C6H10O2S (±0.008 eV)

| isomer | relative enthalpy (eV) |
| --- | --- |
| COC/C=C/[C@@H](S)C=O | 0.000 |
| COC/C=C\[C@@H](S)C=O | 0.015 |

### C16H18F5NS2 (±0.015 eV)

| isomer | relative enthalpy (eV) |
| --- | --- |
| FC(F)c1ccc(S[C@@H]2NCC[C@@H]3SCCC[C@@H]32)c(C(F)(F)F)c1 | 0.000 |
| FC(F)c1ccc(S[C@@H]2NCC[C@H]3SCCC[C@H]32)c(C(F)(F)F)c1 | 0.005 |
| FC(F)c1ccc(S[C@@H]2NCC[C@@H]3SCCC[C@H]32)c(C(F)(F)F)c1 | 0.049 |
| FC(F)c1ccc(S[C@@H]2NCC[C@H]3SCCC[C@@H]32)c(C(F)(F)F)c1 | 0.115 |

### C7H11F3O2 (±0.02 eV)

| isomer | relative enthalpy (eV) |
| --- | --- |
| O=C(O)CCCCCC(F)(F)F | 0.000 |
| CC(=O)OCCCCC(F)(F)F | 0.339 |
| O[C@@H]1CC[C@@H](C(F)(F)F)C[C@H]1O | 0.506 |
| COCC[C@@H](CC=O)C(F)(F)F | 1.616 |
| C=CCC[C@@](O)(OC)C(F)(F)F | 1.827 |

### C6H5NO3 (±0.02 eV)

| isomer | relative enthalpy (eV) |
| --- | --- |
| C=Cc1cc(C(=O)O)on1 | 0.000 |
| CC(=O)c1cc(C=O)no1 | 0.328 |
| CC(=O)c1cc(C=O)on1 | 0.336 |